Computed enthalpies of homolysis (isolated molecules, 298.15 K, machine-learned potential, ±1.9 kJ/mol):

**CCc1nc(SC)cs1**

{"bond": "C-H", "radicals_formed": "CCc1nc(SC)[c]s1 + [H] (hydrogen atom)", "enthalpy_of_homolysis_kj_per_mol": 499}
{"bond": "C-C", "radicals_formed": "[CH2]C (ethyl radical) + CSc1cs[c]n1", "enthalpy_of_homolysis_kj_per_mol": 433}
{"bond": "C-H", "radicals_formed": "[CH2]Cc1nc(SC)cs1 + [H] (hydrogen atom)", "enthalpy_of_homolysis_kj_per_mol": 426}
{"bond": "C-H", "radicals_formed": "[CH2]Sc1csc(CC)n1 + [H] (hydrogen atom)", "enthalpy_of_homolysis_kj_per_mol": 396}
{"bond": "C-S", "radicals_formed": "CCc1n[c]cs1 + C[S]", "enthalpy_of_homolysis_kj_per_mol": 369}
{"bond": "C-H", "radicals_formed": "C[CH]c1nc(SC)cs1 + [H] (hydrogen atom)", "enthalpy_of_homolysis_kj_per_mol": 353}
{"bond": "C-C", "radicals_formed": "[CH3] (methyl radical) + [CH2]c1nc(SC)cs1", "enthalpy_of_homolysis_kj_per_mol": 317}
{"bond": "C-S", "radicals_formed": "CCc1nc([S])cs1 + [CH3] (methyl radical)", "enthalpy_of_homolysis_kj_per_mol": 279}

**CCc1nccs1**

{"bond": "C-H", "radicals_formed": "CCc1nc[c]s1 + [H] (hydrogen atom)", "enthalpy_of_homolysis_kj_per_mol": 496}
{"bond": "C-H", "radicals_formed": "CCc1n[c]cs1 + [H] (hydrogen atom)", "enthalpy_of_homolysis_kj_per_mol": 478}
{"bond": "C-C", "radicals_formed": "[CH2]C (ethyl radical) + [c]1nccs1", "enthalpy_of_homolysis_kj_per_mol": 433}
{"bond": "C-H", "radicals_formed": "[CH2]Cc1nccs1 + [H] (hydrogen atom)", "enthalpy_of_homolysis_kj_per_mol": 428}
{"bond": "C-H", "radicals_formed": "C[CH]c1nccs1 + [H] (hydrogen atom)", "enthalpy_of_homolysis_kj_per_mol": 358}
{"bond": "C-C", "radicals_formed": "[CH3] (methyl radical) + [CH2]c1nccs1", "enthalpy_of_homolysis_kj_per_mol": 322}